Bond dissociation enthalpies of C=CC(CCl)CC(C=C)C1CO1, calculated (isolated molecules, 298.15 K, ±2 kJ/mol):

bond	radicals formed	bond dissociation enthalpy (kJ/mol)
C-C	C=C[CH]CC(C=C)C1CO1 + [CH2]Cl	310
C-C	[CH2]C(C=C)CCl + C=C[CH]C1CO1	313
C-C	C=C[CH]CCl + [CH2]C(C=C)C1CO1	320
C-C	C=C[CH]CC(C=C)CCl + [CH]1CO1	340
C-H	C=C[C](CCl)CC(C=C)C1CO1 + [H] (hydrogen atom)	349
C-Cl	[CH2]C(C=C)CC(C=C)C1CO1 + [Cl] (chlorine atom)	357
C-H	C=C[C](CC(C=C)CCl)C1CO1 + [H] (hydrogen atom)	363
C-C	C=CC(CCl)C[CH]C1CO1 + [CH]=C (vinyl radical)	407
C-H	C=CC([CH]Cl)CC(C=C)C1CO1 + [H] (hydrogen atom)	408
C-C	[CH]=C (vinyl radical) + C=CC(C[CH]CCl)C1CO1	413
C-H	C=CC([CH]C(C=C)C1CO1)CCl + [H] (hydrogen atom)	418
C-H	C=CC(CCl)CC(C=C)[C]1CO1 + [H] (hydrogen atom)	428
C-H	C=CC(CCl)CC(C=C)C1[CH]O1 + [H] (hydrogen atom)	436
C-H	C=[C]C(CCl)CC(C=C)C1CO1 + [H] (hydrogen atom)	452
C-H	C=[C]C(CC(C=C)CCl)C1CO1 + [H] (hydrogen atom)	452
C-H	[CH]=CC(CC(C=C)CCl)C1CO1 + [H] (hydrogen atom)	464
C-H	[CH]=CC(CCl)CC(C=C)C1CO1 + [H] (hydrogen atom)	466